Calculated reaction enthalpies from bond strengths (isolated molecules, 298.15 K, bond dissociation enthalpies in kcal/mol, ±0.6 kcal/mol)

CON1CCN(Cc2ccccc2)CC1 + hydrogen, [H][H] → toluene, Cc1ccccc1 + CON1CCNCC1; broken C-N in CON1CCN(Cc2ccccc2)CC1 69.6, H-H in hydrogen, [H][H] 104.1; formed C-H in toluene, Cc1ccccc1 89.5, N-H in CON1CCNCC1 94.9; ΔH 173.7 - 184.4 = -10.7 kcal/mol